# Geometry, calculated (gas phase, Å, at the energy minimum)

## CO[C@@H]1CC[C@@]1(/C=N\O)NO, C6H12N2O3

23
CO[C@@H]1CC[C@@]1(/C=N\O)NO C6H12N2O3
H -0.117 1.622 1.951
H 1.988 -0.621 0.268
H -2.692 -1.169 -0.615
H -0.922 0.626 -1.519
H 1.674 -1.206 -3.069
C 0.220 1.993 -0.263
H -1.246 -1.359 1.437
H 0.653 -1.776 -1.727
C 0.029 0.657 -0.980
C -0.500 1.387 0.963
N 1.378 -0.930 2.128
H 1.277 2.158 -0.063
H -0.076 -0.889 -3.082
O 1.086 0.257 -1.804
H -0.208 2.876 -0.729
C -0.165 -0.025 0.400
H -1.575 1.550 0.926
C 1.138 -0.550 0.934
C 0.813 -0.972 -2.450
O -2.424 -0.585 0.097
O 0.239 -0.809 2.947
N -1.135 -1.113 0.459
H 0.564 -1.121 3.794

Rotational constants (GHz): 1.398, 0.888, 0.815

## CO[C@@H]1CC[C@]1(/C=N\O)NO, C6H12N2O3

23
CO[C@@H]1CC[C@]1(/C=N\O)NO C6H12N2O3
H 2.148 -0.566 -0.478
H -0.450 -2.036 -1.207
H -0.051 1.225 -2.483
C -1.915 0.302 -0.861
N 0.270 1.205 -1.520
C 1.502 0.750 2.316
N -2.832 -0.467 -0.417
H 0.338 2.556 -0.218
O -2.312 -1.615 0.213
C 0.225 -1.194 -1.315
O 0.797 1.053 1.130
H 0.619 -1.153 -2.328
H -3.113 -2.070 0.481
H 2.338 0.076 2.113
H 1.503 -2.000 0.369
O -0.205 2.462 -1.009
H 1.885 1.684 2.714
C 0.279 -0.109 0.533
C 1.248 -1.087 -0.161
H -0.387 -0.629 1.224
C -0.426 0.127 -0.824
H 0.842 0.284 3.052
H -2.302 1.200 -1.325

Rotational constants (GHz): 1.358, 0.933, 0.791

## CO[C@@H]1CC[C@]1(Cl)C(C)(C)C, C9H17ClO

28
CO[C@@H]1CC[C@]1(Cl)C(C)(C)C C9H17ClO
C 0.176 0.754 -0.447
C 1.552 0.078 -0.137
H 1.981 -3.099 -0.684
H 2.944 -1.781 -1.390
H -0.075 2.386 1.082
H -0.898 0.592 2.151
C -1.412 -1.210 -0.744
Cl 0.033 1.174 -2.201
O 1.646 -1.285 0.147
C 1.737 1.036 1.043
H -0.236 -0.996 1.713
C -1.038 -0.286 1.522
H -2.470 1.260 -1.205
H 1.219 -1.932 -1.786
C -2.303 1.037 -0.154
H 2.239 0.344 -0.946
H 2.732 1.449 1.173
H -3.207 0.577 0.247
H 1.090 2.728 -0.210
H 1.405 0.584 1.973
H -2.144 1.977 0.374
H -1.455 -1.028 -1.816
C -1.127 0.076 0.034
H -2.378 -1.607 -0.429
H -1.979 -0.751 1.817
H -0.658 -1.966 -0.540
C 0.661 1.948 0.412
C 1.963 -2.059 -0.997

Rotational constants (GHz): 1.082, 0.860, 0.816

## CO[C@@H]1CC[C@@]1(N)CN[C@@]12CCNC[C@@H]1NCC2, C13H26N4O

44
CO[C@@H]1CC[C@@]1(N)CN[C@@]12CCNC[C@@H]1NCC2 C13H26N4O
H 0.688 -1.572 -2.896
O -1.616 1.784 1.689
H -1.221 -0.997 -1.214
H -0.558 0.781 -2.495
H 0.657 1.200 -1.291
H 2.688 -1.240 0.148
H -0.144 2.086 3.114
H -0.512 -3.029 -1.036
C -1.195 2.323 2.922
C 0.732 -1.302 -0.762
C 2.171 -2.852 -1.945
H 0.172 2.229 0.777
C -1.277 3.769 0.163
H 2.120 -0.690 -2.362
H 1.857 0.306 0.138
N -2.670 1.268 -0.856
H -2.286 4.020 0.489
H 0.297 -0.504 1.881
H -2.073 3.564 -1.948
C 1.241 -1.039 1.706
H 3.226 -2.708 -1.711
H -0.943 -2.459 1.237
H 0.899 -2.704 2.840
H -1.319 3.410 2.945
H -1.811 1.878 3.698
H -0.309 3.467 -1.800
H -0.602 4.580 0.425
C 0.359 -2.759 -0.425
N -0.471 -0.480 -0.773
C -0.360 0.824 -1.417
N 1.091 -2.483 1.873
C -1.254 3.259 -1.300
N 1.499 -3.569 -0.840
H -3.342 1.980 -0.598
H 2.124 -3.626 -0.045
C 0.005 -2.976 1.033
C 1.714 -0.766 0.288
C -0.909 2.339 0.616
C -1.321 1.805 -0.784
C 1.441 -1.505 -2.108
H 1.980 -0.680 2.422
H 2.120 -3.436 -2.863
H -0.135 -4.041 1.215
H -2.756 0.543 -0.151

Rotational constants (GHz): 0.735, 0.271, 0.228

## CO[C@@H]1CC[C@@]1(N)CN[C@]12CCNC[C@H]1NCC2, C13H26N4O

44
CO[C@@H]1CC[C@@]1(N)CN[C@]12CCNC[C@H]1NCC2 C13H26N4O
N 1.735 0.255 3.866
O -2.092 -1.155 -2.789
H -3.612 -1.500 -1.498
H 0.133 -1.444 2.429
H 3.324 1.322 3.044
H -3.173 0.214 -1.671
H -0.185 1.180 3.921
H 0.654 -1.384 0.269
C -0.145 -0.388 2.454
H 1.800 2.214 3.039
C -0.961 -0.362 -3.000
H -0.051 2.411 1.788
H -2.555 1.051 0.936
N 0.268 -0.465 0.079
H -0.567 0.212 -5.139
H -1.887 -0.919 1.605
N 0.513 -2.208 -2.066
C -0.319 -0.523 -4.378
H 1.844 -1.118 -4.028
H -0.097 -0.450 4.589
C -0.438 1.595 1.178
C 0.894 0.008 -1.150
C 2.248 1.218 2.902
H 1.990 -0.068 -1.122
H -0.510 1.962 0.155
H 1.461 0.581 -3.694
H -2.123 -0.869 -0.733
H 2.548 -0.202 1.343
H -0.518 -1.521 -4.765
C 0.283 0.191 3.796
H -1.181 0.689 -2.773
H 2.299 1.443 0.762
H -0.304 -2.506 -1.544
C 1.963 0.709 1.498
C -1.800 1.104 1.718
C 0.403 -0.783 -2.346
H 0.486 -2.735 -2.930
H 2.023 0.511 4.800
H -2.176 1.779 2.487
H 0.647 1.061 -1.299
N -1.592 -0.241 2.295
C -2.782 -0.807 -1.602
C 0.485 0.373 1.270
C 1.066 -0.434 -3.695

Rotational constants (GHz): 0.817, 0.249, 0.216

## CO[C@@H]1CC[C@]1(S)NO, C5H11NO2S

20
CO[C@@H]1CC[C@]1(S)NO C5H11NO2S
H 0.473 -0.357 2.701
H 0.373 -2.906 0.252
H -1.228 -1.273 0.218
H 1.562 -1.680 0.774
C -0.217 0.628 0.669
C -1.279 1.493 -0.061
H 1.671 0.613 -1.234
O 1.429 1.444 -0.810
C -0.582 -0.552 -0.290
H -2.199 1.585 0.512
H 1.868 -2.656 -0.679
C 1.100 -2.164 -0.089
H -0.928 2.476 -0.360
C -1.356 0.427 -1.180
O 0.477 -1.208 -0.932
S -0.563 0.447 2.429
H 1.324 1.859 1.079
H -2.345 0.107 -1.495
H -0.762 0.708 -2.045
N 1.181 1.011 0.540

Rotational constants (GHz): 1.610, 1.233, 1.088